**Heats of reaction (calculated, isolated molecules, 298.15 K, from a machine-learned potential, ±4 kJ/mol)**

{"reaction": "CC(=O)Oc1cc([N+](=O)[O-])cc([N+](=O)[O-])c1C(C)(C)C + water (O) = CC(=O)Oc1cccc([N+](=O)[O-])c1C(C)(C)C + nitric acid (O[N+](=O)[O-])", "delta_h_kj_per_mol": 116}
{"reaction": "CC(=O)Oc1cccc([N+](=O)[O-])c1C + isobutane (CC(C)C) = CC(=O)Oc1cccc([N+](=O)[O-])c1C(C)(C)C + methane (C)", "delta_h_kj_per_mol": 26}
{"reaction": "CC(C)(C)c1c(OC(=O)CCl)cccc1[N+](=O)[O-] + hydrogen chloride (Cl) = CC(=O)Oc1cccc([N+](=O)[O-])c1C(C)(C)C + chlorine (ClCl)", "delta_h_kj_per_mol": 94}
{"reaction": "CC(=O)Oc1cc(Cl)cc([N+](=O)[O-])c1C(C)(C)C + hydrogen chloride (Cl) = CC(=O)Oc1cccc([N+](=O)[O-])c1C(C)(C)C + chlorine (ClCl)", "delta_h_kj_per_mol": 116}
{"reaction": "ethane (CC) + CC(=O)Oc1cccc([N+](=O)[O-])c1C(C)C = CC(=O)Oc1cccc([N+](=O)[O-])c1C(C)(C)C + methane (C)", "delta_h_kj_per_mol": 13}
{"reaction": "CC(=O)Oc1cccc([N+](=O)[O-])c1C(C)(C)CCl + hydrogen chloride (Cl) = CC(=O)Oc1cccc([N+](=O)[O-])c1C(C)(C)C + chlorine (ClCl)", "delta_h_kj_per_mol": 119}
{"reaction": "CC(=O)Oc1cccc(N)c1C(C)(C)C + 2 water (O) = CC(=O)Oc1cccc([N+](=O)[O-])c1C(C)(C)C + 3 hydrogen ([H][H])", "delta_h_kj_per_mol": 467}
{"reaction": "acetic acid (CC(=O)O) + CC(C)(C)c1c(O)cccc1[N+](=O)[O-] = CC(=O)Oc1cccc([N+](=O)[O-])c1C(C)(C)C + water (O)", "delta_h_kj_per_mol": 11}
{"reaction": "CC(=O)Oc1ccc([N+](=O)[O-])c([N+](=O)[O-])c1N + water (O) = CC(=O)Oc1cccc([N+](=O)[O-])c1N + nitric acid (O[N+](=O)[O-])", "delta_h_kj_per_mol": 81}
{"reaction": "CC(=O)Oc1c([N+](=O)[O-])ccc([N+](=O)[O-])c1N + water (O) = CC(=O)Oc1cccc([N+](=O)[O-])c1N + nitric acid (O[N+](=O)[O-])", "delta_h_kj_per_mol": 104}
{"reaction": "ethane (CC) + Nc1c(OC=O)cccc1[N+](=O)[O-] = CC(=O)Oc1cccc([N+](=O)[O-])c1N + methane (C)", "delta_h_kj_per_mol": -44}
{"reaction": "acetic acid (CC(=O)O) + Nc1c(O)cccc1[N+](=O)[O-] = CC(=O)Oc1cccc([N+](=O)[O-])c1N + water (O)", "delta_h_kj_per_mol": 11}
{"reaction": "CC(=O)Oc1cccc(N)c1N + 2 water (O) = CC(=O)Oc1cccc([N+](=O)[O-])c1N + 3 hydrogen ([H][H])", "delta_h_kj_per_mol": 453}
{"reaction": "CC(=O)Oc1cc(Cl)cc([N+](=O)[O-])c1N + hydrogen chloride (Cl) = CC(=O)Oc1cccc([N+](=O)[O-])c1N + chlorine (ClCl)", "delta_h_kj_per_mol": 114}
{"reaction": "Nc1c(OC(=O)CCl)cccc1[N+](=O)[O-] + hydrogen chloride (Cl) = CC(=O)Oc1cccc([N+](=O)[O-])c1N + chlorine (ClCl)", "delta_h_kj_per_mol": 97}
{"reaction": "CC(=O)Oc1c(Cl)ccc([N+](=O)[O-])c1N + hydrogen chloride (Cl) = CC(=O)Oc1cccc([N+](=O)[O-])c1N + chlorine (ClCl)", "delta_h_kj_per_mol": 118}
{"reaction": "CC(=O)c1c(CO)cccc1C(=O)O + water (O) = CC(=O)c1c(C=O)cccc1CO + hydrogen peroxide (OO)", "delta_h_kj_per_mol": 363}
{"reaction": "CC(=O)c1c(C=NO)cccc1CO + water (O) = CC(=O)c1c(C=O)cccc1CO + hydroxylamine (NO)", "delta_h_kj_per_mol": 53}
{"reaction": "COC(O)c1cccc(CO)c1C(C)=O = CC(=O)c1c(C=O)cccc1CO + methanol (CO)", "delta_h_kj_per_mol": 40}
{"reaction": "CC(=O)c1c(C=O)cccc1C(O)Cl + hydrogen chloride (Cl) = CC(=O)c1c(C=O)cccc1CO + chlorine (ClCl)", "delta_h_kj_per_mol": 138}
{"reaction": "formaldehyde (C=O) + CC(=O)c1c(C)cccc1CO = CC(=O)c1c(C=O)cccc1CO + methane (C)", "delta_h_kj_per_mol": -52}
{"reaction": "CC(=NO)c1c(C=O)cccc1CO + water (O) = CC(=O)c1c(C=O)cccc1CO + hydroxylamine (NO)", "delta_h_kj_per_mol": 50}
{"reaction": "acetaldehyde (CC=O) + Cc1c(C=O)cccc1CO = CC(=O)c1c(C=O)cccc1CO + methane (C)", "delta_h_kj_per_mol": -42}
{"reaction": "COC(C)(O)c1c(C=O)cccc1CO = CC(=O)c1c(C=O)cccc1CO + methanol (CO)", "delta_h_kj_per_mol": 15}
{"reaction": "CC(=O)c1cccc(-c2cccc([N+](=O)[O-])c2)c1N + water (O) = CC(=O)c1cccc(-c2ccccc2)c1N + nitric acid (O[N+](=O)[O-])", "delta_h_kj_per_mol": 126}
{"reaction": "CN=C(C)c1cccc(-c2ccccc2)c1N + water (O) = CC(=O)c1cccc(-c2ccccc2)c1N + methylamine (CN)", "delta_h_kj_per_mol": -6}
{"reaction": "acetaldehyde (CC=O) + Cc1cccc(-c2ccccc2)c1N = CC(=O)c1cccc(-c2ccccc2)c1N + methane (C)", "delta_h_kj_per_mol": -56}
{"reaction": "CC(=O)c1cc(Cl)cc(-c2ccccc2)c1N + hydrogen chloride (Cl) = CC(=O)c1cccc(-c2ccccc2)c1N + chlorine (ClCl)", "delta_h_kj_per_mol": 121}
{"reaction": "CC(O)c1cccc(-c2ccccc2)c1N = CC(=O)c1cccc(-c2ccccc2)c1N + hydrogen ([H][H])", "delta_h_kj_per_mol": 41}
{"reaction": "ethane (CC) + Nc1c(C=O)cccc1-c1ccccc1 = CC(=O)c1cccc(-c2ccccc2)c1N + methane (C)", "delta_h_kj_per_mol": -31}
{"reaction": "CC(=O)c1cccc(-c2cccc(Cl)c2)c1N + hydrogen chloride (Cl) = CC(=O)c1cccc(-c2ccccc2)c1N + chlorine (ClCl)", "delta_h_kj_per_mol": 123}
{"reaction": "CC(=NO)c1cccc(-c2ccccc2)c1N + water (O) = CC(=O)c1cccc(-c2ccccc2)c1N + hydroxylamine (NO)", "delta_h_kj_per_mol": 31}
{"reaction": "O=C(CCl)c1cccc(Br)c1[N+](=O)[O-] + hydrogen chloride (Cl) = CC(=O)c1cccc(Br)c1[N+](=O)[O-] + chlorine (ClCl)", "delta_h_kj_per_mol": 99}
{"reaction": "CC(=O)c1c([N+](=O)[O-])ccc(Br)c1[N+](=O)[O-] + water (O) = CC(=O)c1cccc(Br)c1[N+](=O)[O-] + nitric acid (O[N+](=O)[O-])", "delta_h_kj_per_mol": 99}
{"reaction": "CC(=O)c1cccc(Br)c1N + 2 water (O) = CC(=O)c1cccc(Br)c1[N+](=O)[O-] + 3 hydrogen ([H][H])", "delta_h_kj_per_mol": 526}
{"reaction": "CC(=O)c1cc(Cl)cc(Br)c1[N+](=O)[O-] + hydrogen chloride (Cl) = CC(=O)c1cccc(Br)c1[N+](=O)[O-] + chlorine (ClCl)", "delta_h_kj_per_mol": 113}
{"reaction": "ethane (CC) + O=Cc1cccc(Br)c1[N+](=O)[O-] = CC(=O)c1cccc(Br)c1[N+](=O)[O-] + methane (C)", "delta_h_kj_per_mol": -35}
{"reaction": "CN=C(C)c1cccc(Br)c1[N+](=O)[O-] + water (O) = CC(=O)c1cccc(Br)c1[N+](=O)[O-] + methylamine (CN)", "delta_h_kj_per_mol": 8}
{"reaction": "CC(O)(C#N)c1cccc(Br)c1[N+](=O)[O-] = CC(=O)c1cccc(Br)c1[N+](=O)[O-] + hydrogen cyanide (C#N)", "delta_h_kj_per_mol": 30}
{"reaction": "CC(=O)c1ccc([N+](=O)[O-])c(Br)c1[N+](=O)[O-] + water (O) = CC(=O)c1cccc(Br)c1[N+](=O)[O-] + nitric acid (O[N+](=O)[O-])", "delta_h_kj_per_mol": 85}
{"reaction": "O=C(O)c1cccc(C(=O)CCl)c1CO + hydrogen chloride (Cl) = CC(=O)c1cccc(C(=O)O)c1CO + chlorine (ClCl)", "delta_h_kj_per_mol": 102}
{"reaction": "CC(=O)c1ccccc1CO + carbon dioxide (O=C=O) = CC(=O)c1cccc(C(=O)O)c1CO", "delta_h_kj_per_mol": 35}
{"reaction": "CN=C(C)c1cccc(C(=O)O)c1CO + water (O) = CC(=O)c1cccc(C(=O)O)c1CO + methylamine (CN)", "delta_h_kj_per_mol": 12}
{"reaction": "CC(O)(O)c1cccc(C(=O)O)c1CO = CC(=O)c1cccc(C(=O)O)c1CO + water (O)", "delta_h_kj_per_mol": 17}
{"reaction": "CC(=NO)c1cccc(C(=O)O)c1CO + water (O) = CC(=O)c1cccc(C(=O)O)c1CO + hydroxylamine (NO)", "delta_h_kj_per_mol": 50}
{"reaction": "CC(=O)c1ccc(Cl)c(C(=O)O)c1CO + hydrogen chloride (Cl) = CC(=O)c1cccc(C(=O)O)c1CO + chlorine (ClCl)", "delta_h_kj_per_mol": 105}
{"reaction": "CC(=O)c1cccc(C(=O)O)c1C(O)Cl + hydrogen chloride (Cl) = CC(=O)c1cccc(C(=O)O)c1CO + chlorine (ClCl)", "delta_h_kj_per_mol": 129}
{"reaction": "CC(=O)c1cccc(C(=O)O)c1C=O + hydrogen ([H][H]) = CC(=O)c1cccc(C(=O)O)c1CO", "delta_h_kj_per_mol": -86}
{"reaction": "CC(O)c1cccc(C(C)(C)C)c1S(C)(=O)=O = CC(=O)c1cccc(C(C)(C)C)c1S(C)(=O)=O + hydrogen ([H][H])", "delta_h_kj_per_mol": 39}
{"reaction": "ethane (CC) + CC(=O)c1cccc(C(C)C)c1S(C)(=O)=O = CC(=O)c1cccc(C(C)(C)C)c1S(C)(=O)=O + methane (C)", "delta_h_kj_per_mol": 18}
{"reaction": "CC(=O)c1c([N+](=O)[O-])ccc(C(C)(C)C)c1S(C)(=O)=O + water (O) = CC(=O)c1cccc(C(C)(C)C)c1S(C)(=O)=O + nitric acid (O[N+](=O)[O-])", "delta_h_kj_per_mol": 103}
{"reaction": "CN=C(C)c1cccc(C(C)(C)C)c1S(C)(=O)=O + water (O) = CC(=O)c1cccc(C(C)(C)C)c1S(C)(=O)=O + methylamine (CN)", "delta_h_kj_per_mol": 3}
{"reaction": "CC(=O)c1cc([N+](=O)[O-])cc(C(C)(C)C)c1S(C)(=O)=O + water (O) = CC(=O)c1cccc(C(C)(C)C)c1S(C)(=O)=O + nitric acid (O[N+](=O)[O-])", "delta_h_kj_per_mol": 120}
{"reaction": "CC(=O)c1ccc(Cl)c(C(C)(C)C)c1S(C)(=O)=O + hydrogen chloride (Cl) = CC(=O)c1cccc(C(C)(C)C)c1S(C)(=O)=O + chlorine (ClCl)", "delta_h_kj_per_mol": 81}
{"reaction": "CC(=NO)c1cccc(C(C)(C)C)c1S(C)(=O)=O + water (O) = CC(=O)c1cccc(C(C)(C)C)c1S(C)(=O)=O + hydroxylamine (NO)", "delta_h_kj_per_mol": 40}
{"reaction": "CC(C)(C)c1cccc(C(C)(O)C#N)c1S(C)(=O)=O = CC(=O)c1cccc(C(C)(C)C)c1S(C)(=O)=O + hydrogen cyanide (C#N)", "delta_h_kj_per_mol": 9}
{"reaction": "CC(=O)c1ccc([N+](=O)[O-])c(C(C)C)c1C(C)=O + water (O) = CC(=O)c1cccc(C(C)C)c1C(C)=O + nitric acid (O[N+](=O)[O-])", "delta_h_kj_per_mol": 95}
{"reaction": "CC(=O)c1cccc(C(C)(C)Cl)c1C(C)=O + hydrogen chloride (Cl) = CC(=O)c1cccc(C(C)C)c1C(C)=O + chlorine (ClCl)", "delta_h_kj_per_mol": 110}
{"reaction": "COC(C)(O)c1c(C(C)=O)cccc1C(C)C = CC(=O)c1cccc(C(C)C)c1C(C)=O + methanol (CO)", "delta_h_kj_per_mol": 7}
{"reaction": "CC(=O)c1c(C(C)C)ccc([N+](=O)[O-])c1C(C)=O + water (O) = CC(=O)c1cccc(C(C)C)c1C(C)=O + nitric acid (O[N+](=O)[O-])", "delta_h_kj_per_mol": 110}
{"reaction": "CC(=O)c1cccc(C(C)C)c1C(C)O = CC(=O)c1cccc(C(C)C)c1C(C)=O + hydrogen ([H][H])", "delta_h_kj_per_mol": 46}
{"reaction": "CC(=O)c1c(C(C)C)cccc1C(C)(O)O = CC(=O)c1cccc(C(C)C)c1C(C)=O + water (O)", "delta_h_kj_per_mol": 20}
{"reaction": "CC(=O)c1c(Cl)ccc(C(C)C)c1C(C)=O + hydrogen chloride (Cl) = CC(=O)c1cccc(C(C)C)c1C(C)=O + chlorine (ClCl)", "delta_h_kj_per_mol": 109}
{"reaction": "CN=C(C)c1c(C(C)=O)cccc1C(C)C + water (O) = CC(=O)c1cccc(C(C)C)c1C(C)=O + methylamine (CN)", "delta_h_kj_per_mol": 5}